Computed conformers (gas phase, atoms numbered as in the SMILES, hydrogens last, from a machine-learned potential, ±0.4 kJ/mol)

N#CC[C@@H](Br)c1ccc(N)cc1:

{"conformer": "1", "shape": "C2-C3-C4-Br5 175°; C3-C4-C6-C7 124°; C8-C9-N10-H18 -25°", "delta_e_kj_per_mol": 0.00}
{"conformer": "2", "shape": "C2-C3-C4-Br5 64°; C3-C4-C6-C7 125°; C8-C9-N10-H18 157°", "delta_e_kj_per_mol": 2.72}
{"conformer": "3", "shape": "C2-C3-C4-Br5 -65°; C3-C4-C6-C7 106°; C8-C9-N10-H18 -158°", "delta_e_kj_per_mol": 3.51}

COC(=O)C[C@@H](C(C)=O)C(=O)O:

{"conformer": "1", "shape": "C1-O2-C3-O4 -1°; O2-C3-C5-C6 -177°; C3-C5-C6-C7 64°; C5-C6-C7-C8 -139°; C5-C6-C10-O11 0°", "delta_e_kj_per_mol": 0.00}
{"conformer": "2", "shape": "C1-O2-C3-O4 2°; O2-C3-C5-C6 143°; C3-C5-C6-C7 -50°; C5-C6-C7-C8 174°; C5-C6-C10-O11 132°; hydrogen bond O12-H···O4 1.68 Å", "delta_e_kj_per_mol": 0.89}
{"conformer": "3", "shape": "C1-O2-C3-O4 0°; O2-C3-C5-C6 -164°; C3-C5-C6-C7 -61°; C5-C6-C7-C8 130°; C5-C6-C10-O11 -10°", "delta_e_kj_per_mol": 5.66}
{"conformer": "4", "shape": "C1-O2-C3-O4 0°; O2-C3-C5-C6 173°; C3-C5-C6-C7 176°; C5-C6-C7-C8 -177°; C5-C6-C10-O11 156°", "delta_e_kj_per_mol": 7.30}
{"conformer": "5", "shape": "C1-O2-C3-O4 1°; O2-C3-C5-C6 161°; C3-C5-C6-C7 -67°; C5-C6-C7-C8 -173°; C5-C6-C10-O11 43°", "delta_e_kj_per_mol": 10.36}

CC(C)(C)[C@@](C)(CC(F)(F)F)c1nnc(SCCO)o1:

{"conformer": "1", "shape": "C1-C2-C5-C6 -45°; C2-C5-C7-C8 -172°; C5-C7-C8-F9 73°; C2-C5-C12-N13 105°; N14-C15-S16-C17 -9°; hydrogen bond O19-H···N14 2.05 Å", "delta_e_kj_per_mol": 0.00}
{"conformer": "2", "shape": "C1-C2-C5-C6 73°; C2-C5-C7-C8 -168°; C5-C7-C8-F9 -47°; C2-C5-C12-N13 -80°; N14-C15-S16-C17 -4°", "delta_e_kj_per_mol": 7.36}
{"conformer": "3", "shape": "C1-C2-C5-C6 -166°; C2-C5-C7-C8 -172°; C5-C7-C8-F9 73°; C2-C5-C12-N13 102°; N14-C15-S16-C17 -142°", "delta_e_kj_per_mol": 8.51}
{"conformer": "4", "shape": "C1-C2-C5-C6 -47°; C2-C5-C7-C8 -173°; C5-C7-C8-F9 78°; C2-C5-C12-N13 99°; N14-C15-S16-C17 142°", "delta_e_kj_per_mol": 11.71}
{"conformer": "5", "shape": "C1-C2-C5-C6 -42°; C2-C5-C7-C8 -68°; C5-C7-C8-F9 72°; C2-C5-C12-N13 112°; N14-C15-S16-C17 -10°; hydrogen bond O19-H···N14 1.93 Å", "delta_e_kj_per_mol": 13.15}

O=C(Nc1ccco1)c1nnc([C@@H](CCO)c2nnsn2)o1:

{"conformer": "1", "shape": "O1-C2-N3-C4 0°; C2-N3-C4-C5 0°; O1-C2-C9-N10 -180°; N11-C12-C13-C14 -12°; C12-C13-C14-C15 -66°", "delta_e_kj_per_mol": 0.00}
{"conformer": "2", "shape": "O1-C2-N3-C4 0°; C2-N3-C4-C5 0°; O1-C2-C9-N10 179°; N11-C12-C13-C14 -3°; C12-C13-C14-C15 -69°", "delta_e_kj_per_mol": 1.34}
{"conformer": "3", "shape": "O1-C2-N3-C4 -1°; C2-N3-C4-C5 1°; O1-C2-C9-N10 180°; N11-C12-C13-C14 109°; C12-C13-C14-C15 -54°", "delta_e_kj_per_mol": 4.59}
{"conformer": "4", "shape": "O1-C2-N3-C4 0°; C2-N3-C4-C5 1°; O1-C2-C9-N10 -176°; N11-C12-C13-C14 143°; C12-C13-C14-C15 -175°", "delta_e_kj_per_mol": 6.27}
{"conformer": "5", "shape": "O1-C2-N3-C4 1°; C2-N3-C4-C5 0°; O1-C2-C9-N10 -177°; N11-C12-C13-C14 135°; C12-C13-C14-C15 -166°", "delta_e_kj_per_mol": 10.39}

COC(=O)c1ccc(OC)o1:

{"conformer": "1", "shape": "C1-O2-C3-O4 0°; O2-C3-C5-C6 180°; C7-C8-O9-C10 0°", "delta_e_kj_per_mol": 0.00}
{"conformer": "2", "shape": "C1-O2-C3-O4 0°; O2-C3-C5-C6 0°; C7-C8-O9-C10 0°", "delta_e_kj_per_mol": 0.76}
{"conformer": "3", "shape": "C1-O2-C3-O4 0°; O2-C3-C5-C6 0°; C7-C8-O9-C10 -180°", "delta_e_kj_per_mol": 1.38}
{"conformer": "4", "shape": "C1-O2-C3-O4 0°; O2-C3-C5-C6 -179°; C7-C8-O9-C10 180°", "delta_e_kj_per_mol": 2.45}

C=CC[C@@H](NC(C)=O)C(=O)O:

{"conformer": "1", "shape": "C1-C2-C3-C4 112°; C2-C3-C4-N5 -54°; C3-C4-N5-C6 -158°; C4-N5-C6-C7 174°; C3-C4-C9-O10 -1°; hydrogen bond O11-H···O8 1.73 Å", "delta_e_kj_per_mol": 0.00}
{"conformer": "2", "shape": "C1-C2-C3-C4 111°; C2-C3-C4-N5 -62°; C3-C4-N5-C6 -75°; C4-N5-C6-C7 -178°; C3-C4-C9-O10 -117°", "delta_e_kj_per_mol": 6.04}
{"conformer": "3", "shape": "C1-C2-C3-C4 114°; C2-C3-C4-N5 -60°; C3-C4-N5-C6 -169°; C4-N5-C6-C7 -169°; C3-C4-C9-O10 -104°", "delta_e_kj_per_mol": 9.03}
{"conformer": "4", "shape": "C1-C2-C3-C4 -1°; C2-C3-C4-N5 -65°; C3-C4-N5-C6 -78°; C4-N5-C6-C7 -175°; C3-C4-C9-O10 -127°", "delta_e_kj_per_mol": 12.45}
{"conformer": "5", "shape": "C1-C2-C3-C4 113°; C2-C3-C4-N5 -59°; C3-C4-N5-C6 -166°; C4-N5-C6-C7 -173°; C3-C4-C9-O10 66°", "delta_e_kj_per_mol": 13.15}